**Calculated conformers (gas phase, atoms numbered as in the SMILES, hydrogens last, from a machine-learned potential, ±0.1 kcal/mol)**

CC[C@@H]1[C@@H](CO)C[C@H](Br)N[C@]2(NC(F)F)CCC[C@@H]12

conformer,shape,energy above the lowest (kcal/mol)
1,C1-C2-C3-C4 -130°; C3-C4-C5-O6 66°; C4-C5-O6-H29 178°; N10-C11-N12-C13 -45°; C11-N12-C13-F14 -151°,0.00
2,C1-C2-C3-C4 72°; C3-C4-C5-O6 63°; C4-C5-O6-H29 -172°; N10-C11-N12-C13 -68°; C11-N12-C13-F14 63°; hydrogen bond N12-H···O6 2.01 Å,0.28
3,C1-C2-C3-C4 -62°; C3-C4-C5-O6 62°; C4-C5-O6-H29 -174°; N10-C11-N12-C13 -69°; C11-N12-C13-F14 -78°; hydrogen bond N12-H···O6 1.97 Å,1.14
4,C1-C2-C3-C4 -152°; C3-C4-C5-O6 64°; C4-C5-O6-H29 -174°; N10-C11-N12-C13 -68°; C11-N12-C13-F14 64°; hydrogen bond N12-H···O6 2.05 Å,3.75
5,C1-C2-C3-C4 69°; C3-C4-C5-O6 -61°; C4-C5-O6-H29 177°; N10-C11-N12-C13 -76°; C11-N12-C13-F14 -66°,4.18

CC[C@@H]1[C@H](CO)C[C@@H](Br)N[C@@]2(NC(F)F)CCC[C@@H]12

conformer,shape,energy above the lowest (kcal/mol)
1,C1-C2-C3-C4 -149°; C3-C4-C5-O6 -63°; C4-C5-O6-H29 -175°; N10-C11-N12-C13 60°; C11-N12-C13-F14 74°,0.00
2,C1-C2-C3-C4 -61°; C3-C4-C5-O6 166°; C4-C5-O6-H29 173°; N10-C11-N12-C13 62°; C11-N12-C13-F14 77°,0.77
3,C1-C2-C3-C4 -161°; C3-C4-C5-O6 52°; C4-C5-O6-H29 174°; N10-C11-N12-C13 65°; C11-N12-C13-F14 -161°,1.29
4,C1-C2-C3-C4 -161°; C3-C4-C5-O6 175°; C4-C5-O6-H29 -46°; N10-C11-N12-C13 64°; C11-N12-C13-F14 -163°,1.50
5,C1-C2-C3-C4 -61°; C3-C4-C5-O6 169°; C4-C5-O6-H29 -62°; N10-C11-N12-C13 76°; C11-N12-C13-F14 -47°,1.56

CC[C@@H]1[C@@H](CCOC=O)[C@@]2(F)NCCCC[C@]2(CCO)[C@H]1Cl

conformer,shape,energy above the lowest (kcal/mol)
1,C1-C2-C3-C4 -178°; C3-C4-C5-C6 -67°; C4-C5-C6-O7 179°; C5-C6-O7-C8 -84°; C6-O7-C8-O9 -1°,0.00
2,C1-C2-C3-C4 -177°; C3-C4-C5-C6 -176°; C4-C5-C6-O7 36°; C5-C6-O7-C8 74°; C6-O7-C8-O9 0°,0.64
3,C1-C2-C3-C4 -65°; C3-C4-C5-C6 63°; C4-C5-C6-O7 -76°; C5-C6-O7-C8 158°; C6-O7-C8-O9 -3°; hydrogen bond O20-H···O9 2.24 Å,1.21
4,C1-C2-C3-C4 66°; C3-C4-C5-C6 -58°; C4-C5-C6-O7 -55°; C5-C6-O7-C8 -80°; C6-O7-C8-O9 0°,1.40
5,C1-C2-C3-C4 -65°; C3-C4-C5-C6 65°; C4-C5-C6-O7 -70°; C5-C6-O7-C8 -175°; C6-O7-C8-O9 0°; hydrogen bond O20-H···N12 1.83 Å,1.88

CC[C@@H]1[C@@H](CCOC=O)[C@]2(F)NCCCC[C@]2(CCO)[C@H]1Cl

conformer,shape,energy above the lowest (kcal/mol)
1,C1-C2-C3-C4 -90°; C3-C4-C5-C6 -95°; C4-C5-C6-O7 176°; C5-C6-O7-C8 -179°; C6-O7-C8-O9 0°,0.00
2,C1-C2-C3-C4 -171°; C3-C4-C5-C6 -62°; C4-C5-C6-O7 -61°; C5-C6-O7-C8 176°; C6-O7-C8-O9 -1°; hydrogen bond O20-H···N12 2.01 Å,0.35
3,C1-C2-C3-C4 -172°; C3-C4-C5-C6 -64°; C4-C5-C6-O7 -178°; C5-C6-O7-C8 82°; C6-O7-C8-O9 0°,0.37
4,C1-C2-C3-C4 -170°; C3-C4-C5-C6 -62°; C4-C5-C6-O7 -61°; C5-C6-O7-C8 177°; C6-O7-C8-O9 -1°,0.67
5,C1-C2-C3-C4 -170°; C3-C4-C5-C6 -65°; C4-C5-C6-O7 -178°; C5-C6-O7-C8 82°; C6-O7-C8-O9 0°,1.29

CC[C@@H]1[C@@H](Cl)C[C@@H]2CCCC[C@@]21N(C)c1cccc(C(C)=O)c1

conformer,shape,energy above the lowest (kcal/mol)
1,C1-C2-C3-C4 -73°; C11-C12-N13-C14 162°; C12-N13-C15-C16 88°; C18-C19-C20-C21 4°; C6 on C7 axial; N13 on C12 axial; C3 on C12 equatorial,0.00
2,C1-C2-C3-C4 -63°; C11-C12-N13-C14 -40°; C12-N13-C15-C16 95°; C18-C19-C20-C21 -179°; C6 on C7 axial; N13 on C12 axial; C3 on C12 equatorial,1.66
3,C1-C2-C3-C4 -66°; C11-C12-N13-C14 157°; C12-N13-C15-C16 -67°; C18-C19-C20-C21 -1°; C6 on C7 axial; N13 on C12 axial; C3 on C12 equatorial,2.18
4,C1-C2-C3-C4 -70°; C11-C12-N13-C14 77°; C12-N13-C15-C16 -165°; C18-C19-C20-C21 -1°; C6 on C7 equatorial; N13 on C12 equatorial; C3 on C12 axial,3.15
5,C1-C2-C3-C4 48°; C11-C12-N13-C14 154°; C12-N13-C15-C16 128°; C18-C19-C20-C21 -179°; C6 on C7 axial; N13 on C12 axial; C3 on C12 equatorial,4.20

CC[C@@H]1[C@@H](F)CO[C@]1(C)C=O

conformer,shape,energy above the lowest (kcal/mol)
1,C1-C2-C3-C4 -65°; O7-C8-C10-O11 -91°,0.00
2,C1-C2-C3-C4 -72°; O7-C8-C10-O11 163°,0.38
3,C1-C2-C3-C4 58°; O7-C8-C10-O11 -176°,0.62
4,C1-C2-C3-C4 -172°; O7-C8-C10-O11 142°,0.75
5,C1-C2-C3-C4 -67°; O7-C8-C10-O11 147°,0.87